## Geometry (calculated, isolated molecules, Å, at the energy minimum)

### CCO[C@H](COC)C[C@]1(C)S[C@@H]2CC[C@@H]21, C12H22O2S

Rotational constants (GHz): 0.736, 0.364, 0.338

37
CCO[C@H](COC)C[C@]1(C)S[C@@H]2CC[C@@H]21
H -3.8031 2.0047 0.5595
H 2.2523 -1.6855 -1.5854
H 1.1771 0.9159 -2.7734
H -1.0238 -2.2397 -1.0465
H 1.9587 1.5459 0.9888
C -0.1186 1.1610 1.4240
C -1.7161 2.7725 0.8669
H 1.0998 2.9194 1.6925
O 0.7714 -0.5668 -0.6600
C 1.0064 -1.0031 0.6732
C -1.9956 1.0817 -0.4525
S -1.4705 1.9019 2.4637
O -0.2971 -3.1047 0.7043
H -1.6598 -3.8387 -0.5873
H 2.3712 -0.1456 -3.5340
H 1.3478 -2.7795 1.8041
C 1.2084 1.8362 1.7284
C -2.8890 2.2541 0.0258
C -0.0447 -0.3509 1.5552
C 0.9809 -2.5229 0.8093
C 1.5190 -0.1141 -2.8568
C 1.9057 -0.6503 -1.4999
C -0.7538 1.7741 0.1634
H 2.7246 -0.0635 -1.0661
H -0.0343 2.1408 -0.5675
H 0.7138 -0.7103 -3.2830
H -1.9458 0.9337 -1.5282
H 0.1800 -0.6012 2.5963
H -1.5331 3.8416 0.9278
H 1.5684 1.5642 2.7211
H -3.1218 2.9470 -0.7835
H -1.0132 -0.7964 1.3370
C -0.7725 -3.2124 -0.6233
H -0.0242 -3.6912 -1.2636
H 1.6592 -2.9738 0.0750
H 2.0104 -0.6759 0.9780
H -2.2382 0.1321 0.0164

### CCO[C@H](COC1CCCC1)[C@]1(OC)CN[C@H]1F, C13H24FNO3

Rotational constants (GHz): 0.568, 0.290, 0.240

42
CCO[C@H](COC1CCCC1)[C@]1(OC)CN[C@H]1F
H -2.5637 -4.1084 -1.5946
H 0.3961 -1.7165 1.3495
O -1.4515 0.9739 -0.7072
C 0.4068 1.7638 2.3953
C -1.9367 -4.3157 -0.7295
C -0.9161 -0.1626 -2.8960
H -2.8323 -0.3962 0.0461
C 0.1670 -0.7913 0.8069
F 0.3502 2.2513 -2.1383
C -2.7763 0.4787 -0.6012
H -0.7108 -0.3330 1.2694
H 0.7368 -1.5079 -1.1387
H 0.7048 0.6535 -4.0550
C -0.1546 -1.1079 -0.6428
C 0.6423 0.9038 -1.9822
H 1.6019 0.8492 -1.4790
C 1.1407 3.1160 2.3473
H -1.2166 -1.1775 -3.1440
O -1.2012 -2.0655 -0.6905
H 3.1663 3.5827 1.6322
H 1.5029 -0.0988 2.8623
N 0.4961 0.1569 -3.2008
H 0.5184 3.9100 1.9393
H -0.0911 1.5987 3.3498
H 3.5117 0.9260 1.3842
C 2.3872 2.8318 1.5114
H 1.4433 3.4151 3.3529
H -0.1273 -3.5535 -1.6251
H -3.3703 1.2878 -0.1860
H -3.1739 0.2088 -1.5822
C -0.5822 0.1426 -1.4126
H 2.1240 2.7794 0.4532
H -1.6331 0.5609 -3.2871
H -1.6219 -5.3573 -0.7694
H 3.2243 1.5421 3.0172
H -2.5300 -4.1652 0.1705
O 1.2731 0.0788 0.8298
C 1.4797 0.6885 2.1019
H -0.3483 1.7185 1.6104
C -0.7344 -3.4044 -0.7255
H -0.0987 -3.6078 0.1424
C 2.7975 1.4506 2.0158

### CCO[C@H](COC1CCCC1)[C@]1(OC)CN[C@@H]1F, C13H24FNO3

Rotational constants (GHz): 0.658, 0.256, 0.211

42
CCO[C@H](COC1CCCC1)[C@]1(OC)CN[C@@H]1F
O 1.7914 -1.7578 -1.6741
H -0.9132 -4.0715 -2.9593
C 0.3234 0.5500 -0.8488
F -0.6495 -3.6222 -0.0017
H -4.0493 -0.1955 -0.1212
H -0.1129 0.8226 -1.8100
C 0.7176 1.6375 1.2248
O -1.5600 -0.9032 -0.5578
H 1.0971 4.2442 -0.1373
H 1.4107 0.5777 -0.9483
H -1.8489 -1.7938 1.2741
C 0.4040 -1.8888 -1.4592
H 0.3456 -2.1027 -3.6231
N -0.9352 -3.2906 -2.3214
C -0.3554 -2.0106 -2.7945
O -0.1300 1.5058 0.0894
H 0.0148 4.6156 2.5315
H 2.6418 2.4323 1.7257
C -3.6925 -1.0546 0.4435
H -1.0649 2.0825 2.3825
H 0.1725 -1.1055 0.5280
H 2.4947 -1.1149 0.1825
H 3.5981 -2.0643 -0.8293
C -0.1534 -0.8506 -0.4865
H 0.4674 2.3657 3.2153
H -1.1056 -1.2508 -2.9966
H 1.0081 0.6488 1.5960
H -3.8975 -1.9573 -0.1287
C 0.0234 3.8865 1.7237
C 1.3242 3.9531 0.8858
C -0.0332 -3.3507 -1.2084
C 2.5668 -1.9606 -0.5061
C -0.0474 2.4478 2.2566
H 2.0292 4.6826 1.2803
H 2.4175 2.2597 -0.0106
H 2.2636 -2.8680 0.0224
H -1.9824 -0.0198 1.2570
H -4.2372 -1.1034 1.3855
C -2.2119 -0.9345 0.7030
C 1.9153 2.5325 0.9167
H -0.8386 4.0880 1.0915
H 0.7916 -4.0615 -1.2929

### CCO[C@H](COC1CCCC1)[C@@]1(OC)CN[C@H]1F, C13H24FNO3

Rotational constants (GHz): 0.609, 0.280, 0.241

42
CCO[C@H](COC1CCCC1)[C@@]1(OC)CN[C@H]1F
C -2.1830 0.0338 0.2123
H 1.7730 -0.0153 -2.8198
H 1.4694 0.5244 -0.0646
C 0.3818 1.5156 2.4221
H 1.8215 -1.1144 -0.6471
H -2.2376 -0.8037 -0.4819
H 1.8171 -2.4201 4.0272
C -1.1955 1.5313 -3.3866
H 1.6279 2.3987 -3.0632
C -0.1553 0.4610 -3.7576
H 0.4420 -3.2091 2.0963
O 1.0013 -1.2477 1.8324
H 0.4408 2.5917 2.5584
H -0.4605 3.5338 -2.8340
H -1.8509 -0.1465 3.2368
C -0.4600 2.5171 -2.4453
H -2.0352 1.0706 -2.8690
C 0.1669 -0.9774 0.7173
H 1.4082 2.1773 -1.3324
F -1.8263 -1.9234 2.3309
H 1.8271 -2.9595 1.0184
H 0.0065 1.0565 3.3378
N -3.0132 -0.0951 1.4277
C 1.0163 -0.4097 -0.4047
O -0.5057 1.3113 1.3319
H 1.3721 1.1106 2.2198
O 0.1826 -0.2044 -1.5204
H 2.5690 -3.8135 3.2407
H -2.3123 0.9741 -0.3166
H 0.3800 0.7425 -4.6656
C -1.9060 -0.5267 2.2199
H -0.3115 -1.8998 0.3786
H -0.5846 -0.5277 -3.9070
C -0.9357 -0.0105 1.1226
C 0.8211 0.4774 -2.5948
C 2.2929 -2.7679 3.1123
C 0.9691 1.9688 -2.3061
H -3.8297 -0.6874 1.4187
H -1.5926 2.0259 -4.2709
C 1.3502 -2.6194 1.9444
H 3.1984 -2.1863 2.9497
H -0.9394 2.5431 -1.4685

### CCO[C@H](COC1CCCC1)[C@@]1(OC)CN[C@@H]1F, C13H24FNO3

Rotational constants (GHz): 0.605, 0.272, 0.225

42
CCO[C@H](COC1CCCC1)[C@@]1(OC)CN[C@@H]1F
F -2.8999 -1.3155 -0.7601
O 0.9517 -0.7151 0.7853
H -0.7213 5.7175 0.4501
H -0.5318 3.4724 1.5217
H 1.2489 0.3207 -0.9901
H 1.5126 -2.3007 2.6023
C 1.3004 -3.6971 0.8965
H -4.2195 1.3680 0.9984
H 2.9948 -0.8033 0.9479
C 2.0254 -2.6184 1.6967
H -0.5578 1.2411 1.2684
C -1.4757 0.6366 -0.5856
H 1.6072 -1.7033 -1.3659
C 1.0193 0.4940 0.0651
H -2.1384 0.7548 -2.6521
H -1.1182 -1.5518 0.1136
H -0.4000 1.1578 -2.4914
H 0.2500 -3.4248 0.7809
H 2.9485 -4.2071 -0.3880
C -0.7351 3.5735 0.4493
H -3.1032 0.0256 1.2940
C 2.3225 -2.1442 -0.6729
H 1.3428 -4.6803 1.3621
C -3.1737 1.0759 1.0090
C 2.1598 -1.4689 0.7068
H 0.8486 4.9804 0.0958
H -2.6441 1.6852 1.7450
H 3.0219 -2.9735 1.9689
H -0.4216 4.9881 -1.1316
H 1.4328 -4.0678 -1.2656
C -0.3039 1.2301 0.2031
H 1.7979 1.1405 0.4834
O -0.0529 2.5465 -0.2562
C -0.2244 4.8969 -0.0653
C -1.5653 -0.9237 -0.6487
H -1.2235 -1.5369 -2.6093
H 3.3210 -1.9892 -1.0795
H -1.8115 3.4849 0.2928
N -0.8996 -0.8759 -1.9174
O -2.6831 1.2882 -0.3033
C 2.0180 -3.6405 -0.4531
C -1.2195 0.5589 -2.1010

### CCO[C@H](COCO)c1cnc(N)s1, C8H14N2O3S

Rotational constants (GHz): 0.784, 0.497, 0.371

28
CCO[C@H](COCO)c1cnc(N)s1
H -2.0516 -1.0905 0.5174
H -0.9448 1.1823 -1.3562
C -1.3733 -2.3669 1.7562
H -0.8208 0.7870 -3.8371
N 1.0861 3.4921 2.5297
S 0.1732 1.0573 1.7552
C 1.1099 2.5067 1.5702
C -1.1585 0.2096 -1.8051
H 1.1899 -0.9624 -1.2125
C 1.7354 1.3999 -0.2034
O -0.8457 -0.8275 -0.8759
O -0.0250 -1.9501 1.7572
C 0.4947 -0.8191 -0.3773
H 1.4787 4.3599 2.2036
H 0.6349 0.2274 -3.0292
O -2.2683 -1.3577 1.4219
C -0.4358 0.0558 -3.1273
H -1.5983 -2.6597 2.7772
C 0.8678 0.4686 0.2763
H 0.2199 3.6017 3.0276
C 0.6443 -2.0403 0.5195
H 2.2980 1.2822 -1.1185
N 1.8834 2.5560 0.5240
H -1.4703 -3.2258 1.0815
H -2.2339 0.1301 -1.9509
H 1.7032 -2.1565 0.7477
H -0.5955 -0.9405 -3.5362
H 0.3024 -2.9198 -0.0357